## Effects of one substituent (computed, gas phase, 298.15 K, from a machine-learned potential, ±0.02 eV)

### Bond dissociation enthalpy

substituent	molecule	product	bond dissociation enthalpy (eV)
ethyl	CCCC(=O)NCC(=O)OC	CCCC([NH])=O + [CH2]C(=O)OC	4.011
methylthio	COC(=O)CNC(=O)CSC	[CH2]C(=O)OC + CSCC([NH])=O	4.085
carbamoyl	COC(=O)CNC(=O)CC(N)=O	[CH2]C(=O)OC + [NH]C(=O)CC(N)=O	4.111
ethynyl	C#CCC(=O)NCC(=O)OC	C#CCC([NH])=O + [CH2]C(=O)OC	4.118
methoxy	COCC(=O)NCC(=O)OC	COCC([NH])=O + [CH2]C(=O)OC	4.134

substituent	molecule	product	bond dissociation enthalpy (eV)
cyano	CCC(=N)OCC#N	CCC(=N)[O] + [CH2]C#N	2.941
mercapto	CCC(=N)OCS	CCC(=N)[O] + [CH2]S	3.207
oxiranyl	CCC(=N)OCC1CO1	CCC(=N)[O] + [CH2]C1CO1	3.304
chloromethyl	CCC(=N)OCCCl	CCC(=N)[O] + [CH2]CCl	3.414
carboxymethyl	CCC(=N)OCCC(=O)O	CCC(=N)[O] + [CH2]CC(=O)O	3.455

### Deprotonation enthalpy

substituent	molecule	product	deprotonation enthalpy (eV)
formyl	C#CCC(C)OC(=O)CC=O	C#CCC(C)OC(=O)[CH-]C=O	14.569
2-thienyl	C#CCC(C)OC(=O)Cc1cccs1	C#CCC(C)OC(=O)[CH-]c1cccs1	15.031
methylthio	C#CCC(C)OC(=O)CSC	C#CCC(C)OC(=O)[CH-]SC	15.406
acetoxy	C#CCC(C)OC(=O)COC(C)=O	C#CCC(C)OC(=O)[CH-]OC(C)=O	15.688
H	C#CCC(C)OC(C)=O	C#CCC(C)OC([CH2-])=O	15.950